# Isomers, computed (isolated molecules, 298.15 K)

## C8H18BNO2 (±0.9 kJ/mol)

isomer: enthalpy above the lowest of these (kJ/mol)
CN(C)[C@H]1CC[C@@H](B(O)O)CC1: 1.4
CN(C)[C@H]1CC[C@H](B(O)O)CC1: 0.0

## C4H7NO4S (±1.9 kJ/mol)

CS(=O)(=O)C(=N)CC(=O)O: 122.4
CC(=O)O[C@@H](NS)C(=O)O: 71.6
O=C(O)CNC(=O)OCS: 0.0